# Calculated geometry of CC(=O)[C@H](C(C)C)[P@@](C)c1nnn([C@@](C)(CN)C(C)(C)C)n1, C15H30N5OP (isolated molecules, Å, at the energy minimum)

Rotational constants (GHz): 0.540, 0.155, 0.141

52
C15H30N5OP
H -1.377 3.896 0.245
H -1.078 -4.054 1.757
C 0.623 -0.859 3.853
H -0.455 2.225 -2.957
H 1.258 -3.345 2.044
H 0.808 0.019 3.238
H -1.394 -3.164 0.263
C -1.113 3.563 -0.759
C -0.635 -2.978 4.147
H -1.766 0.119 3.143
H -0.640 -0.024 -4.188
C -0.555 -1.686 3.328
H -2.715 -1.367 3.140
C -0.452 1.012 0.059
C 0.470 1.923 -2.455
H 0.216 -3.635 3.961
H 0.663 4.460 -3.581
C 0.596 0.414 -2.514
H 2.565 2.270 -2.613
H -2.400 -2.881 1.667
H 1.737 -1.681 1.752
C -0.538 -0.341 -3.149
N -1.722 0.593 -0.170
H 1.358 -1.919 -0.517
H 0.668 -3.404 -0.349
H 2.423 4.571 -3.581
H -1.470 -0.095 -2.638
C 1.669 2.594 -3.148
H 0.390 -0.523 4.864
H 0.867 2.408 -5.151
N 0.219 0.143 0.814
H -1.967 3.052 -1.199
P 0.362 2.474 -0.655
C 1.771 2.138 -4.600
C -1.837 -0.884 3.566
C 1.570 4.112 -3.081
H -1.550 -3.533 3.947
N 1.323 -2.753 0.056
H 1.557 4.475 -2.053
N -0.678 -0.806 1.015
C -1.384 -3.094 1.348
H -0.860 4.439 -1.355
H 2.616 2.618 -5.092
H 1.912 1.060 -4.676
H 1.540 -1.444 3.905
H -0.351 -1.410 -3.103
O 1.574 -0.149 -2.063
N -1.845 -0.561 0.443
H -1.996 -0.781 4.639
C 1.045 -2.458 1.445
H -0.627 -2.723 5.206
C -0.397 -2.024 1.803